**Proton affinities, computed (isolated molecules, 298.15 K, from a machine-learned potential, ±1.9 kJ/mol)**

CC#CCC(Br)CN:

ion formed	atom	proton affinity (kJ/mol)
CC#CCC(Br)C[NH3+]	N	934.1

CC(=O)C(C)CN:

ion formed	atom	proton affinity (kJ/mol)
CC(=O)C(C)C[NH3+]	N	947.2

CC(=O)NC(C)CN:

ion formed	atom	proton affinity (kJ/mol)
CC(=O)NC(C)C[NH3+]	N	974.6
CC(=[OH+])NC(C)CN	O	928.7